# Conformers, computed (isolated molecules, atoms numbered as in the SMILES, hydrogens last, machine-learned potential, ±0.4 kJ/mol)

## COC(=O)[C@@H]1NC[C@H]([C@@H](O)OC(=O)[C@@H]2CCCO2)C[C@@H]1F

| conformer | shape | energy above the lowest (kJ/mol) |
| --- | --- | --- |
| 1 | C1-O2-C3-O4 1°; O2-C3-C5-N6 163°; C7-C8-C9-O10 70°; C8-C9-O10-H31 -170°; C8-C9-O11-C12 172°; C3 on C5 equatorial; C9 on C8 axial; F21 on C20 axial; hydrogen bond O10-H···O13 2.18 Å | 0.00 |
| 2 | C1-O2-C3-O4 1°; O2-C3-C5-N6 164°; C7-C8-C9-O10 72°; C8-C9-O10-H31 -172°; C8-C9-O11-C12 175°; C3 on C5 equatorial; C9 on C8 axial; F21 on C20 axial; hydrogen bond O10-H···O13 2.13 Å | 0.54 |
| 3 | C1-O2-C3-O4 -2°; O2-C3-C5-N6 -20°; C7-C8-C9-O10 71°; C8-C9-O10-H31 -171°; C8-C9-O11-C12 173°; C3 on C5 equatorial; C9 on C8 axial; F21 on C20 axial; hydrogen bond O10-H···O13 2.17 Å | 2.90 |
| 4 | C1-O2-C3-O4 3°; O2-C3-C5-N6 -176°; C7-C8-C9-O10 58°; C8-C9-O10-H31 -171°; C8-C9-O11-C12 178°; hydrogen bond O10-H···O13 2.14 Å | 11.56 |
| 5 | C1-O2-C3-O4 3°; O2-C3-C5-N6 -176°; C7-C8-C9-O10 59°; C8-C9-O10-H31 -172°; C8-C9-O11-C12 176°; hydrogen bond O10-H···O13 2.15 Å | 14.18 |

## CC#C/C=C/[C@@H](C=O)c1ccc(C(F)(F)F)cc1

| conformer | shape | energy above the lowest (kJ/mol) |
| --- | --- | --- |
| 1 | C4-C5-C6-C7 20°; C5-C6-C7-O8 -116°; C5-C6-C9-C10 141°; C11-C12-C13-F14 146° | 0.00 |
| 2 | C4-C5-C6-C7 127°; C5-C6-C7-O8 11°; C5-C6-C9-C10 110°; C11-C12-C13-F14 -136° | 0.06 |
| 3 | C4-C5-C6-C7 126°; C5-C6-C7-O8 12°; C5-C6-C9-C10 109°; C11-C12-C13-F14 84° | 0.07 |
| 4 | C4-C5-C6-C7 125°; C5-C6-C7-O8 12°; C5-C6-C9-C10 109°; C11-C12-C13-F14 -152° | 0.10 |
| 5 | C4-C5-C6-C7 125°; C5-C6-C7-O8 12°; C5-C6-C9-C10 109°; C11-C12-C13-F14 152° | 0.10 |

## CC#C/C=C\[C@@H](C=O)c1ccc(C(F)(F)F)cc1

| conformer | shape | energy above the lowest (kJ/mol) |
| --- | --- | --- |
| 1 | C4-C5-C6-C7 142°; C5-C6-C7-O8 7°; C5-C6-C9-C10 101°; C11-C12-C13-F14 -27° | 0.00 |
| 2 | C4-C5-C6-C7 151°; C5-C6-C7-O8 9°; C5-C6-C9-C10 111°; C11-C12-C13-F14 152° | 0.02 |
| 3 | C4-C5-C6-C7 142°; C5-C6-C7-O8 9°; C5-C6-C9-C10 103°; C11-C12-C13-F14 113° | 0.06 |
| 4 | C4-C5-C6-C7 93°; C5-C6-C7-O8 115°; C5-C6-C9-C10 115°; C11-C12-C13-F14 103° | 1.77 |
| 5 | C4-C5-C6-C7 93°; C5-C6-C7-O8 120°; C5-C6-C9-C10 112°; C11-C12-C13-F14 80° | 1.84 |